Calculated bond strengths (gas phase, 298.15 K, ±0.5 kcal/mol)

C=Cc1ccc(C=O)s1

bond	radicals formed	bond dissociation enthalpy (kcal/mol)
C-H	C=Cc1ccc([C]=O)s1 + [H]	90.3
C-H	C=[C]c1ccc(C=O)s1 + [H]	100.0
C-C	C=Cc1cc[c]s1 + [CH]=O	104.6
C-H	[CH]=Cc1ccc(C=O)s1 + [H]	111.9
C-H	C=Cc1[c]cc(C=O)s1 + [H]	115.9
C-H	C=Cc1c[c]c(C=O)s1 + [H]	116.0
C-C	[CH]=C + O=Cc1cc[c]s1	121.8

CSC1CCC(S)C1

bond	radicals formed	bond dissociation enthalpy (kcal/mol)
C-S	C[S] + SC1C[CH]CC1	69.9
C-S	CSC1C[CH]CC1 + [SH]	71.8
C-S	[CH3] + [S]C1CCC(S)C1	74.0
S-H	CSC1CCC([S])C1 + [H]	87.4
C-H	CS[C]1CCC(S)C1 + [H]	90.2
C-H	CSC1CC[C](S)C1 + [H]	91.1
C-H	[CH2]SC1CCC(S)C1 + [H]	93.7
C-H	CSC1[CH]C(S)CC1 + [H]	95.3
C-H	CSC1C[CH]C(S)C1 + [H]	95.8
C-H	CSC1[CH]CC(S)C1 + [H]	96.0